Electron affinities of radicals (computed, gas phase, 298.15 K, machine-learned potential, ±2 kJ/mol)

radical,anion,electron affinity (kJ/mol)
C1CC2CCC2C[N]1,C1CC2CCC2C[N-]1,78.7
C1CC2CCC2CC[N]1,C1CC2CCC2CC[N-]1,79.6
C1CC2CCC2[N]CO1,C1CC2CCC2[N-]CO1,121.4